Enthalpies of isomers of C15H19F3N4O, computed (isolated molecules, 298.15 K, ±0.3 kcal/mol):

isomer,ΔH relative to the lowest isomer listed (kcal/mol)
COc1cccc(CN[C@H]2CC[C@@H](C(F)(F)F)N[C@@]2(N)C#N)c1,3.1
COc1cccc(CN[C@H]2CC[C@@H](C(F)(F)F)N[C@]2(N)C#N)c1,1.2
COc1cccc(CN[C@H]2CC[C@H](C(F)(F)F)N[C@@]2(N)C#N)c1,1.0
COc1cccc(CN[C@H]2CC[C@H](C(F)(F)F)N[C@]2(N)C#N)c1,0.0